# Vibrations (computed, isolated molecules, harmonic)

## CC(C)(C)NC(=O)[C@H]1CC[C@H]1NC(=O)C1C[C@H]2CCCC[C@@H]2C1, C19H32N2O2

Vibrational wavenumbers, cm⁻¹: 20, 24, 37, 43, 65, 74, 93, 113, 123, 149, 157, 170, 177, 210, 223, 253, 269, 283, 287, 302, 316, 328, 334, 338, 350, 360, 380, 414, 422, 453, 463, 471, 474, 514, 516, 558, 566, 591, 657, 668, 705, 765, 774, 783, 791, 801, 841, 856, 868, 884, 906, 924, 928, 937, 938, 943, 949, 954, 961, 968, 971, 991, 997, 1042, 1059, 1063, 1066, 1071, 1074, 1088, 1097, 1105, 1113, 1122, 1135, 1143, 1174, 1191, 1212, 1222, 1236, 1242, 1254, 1260, 1264, 1265, 1270, 1272, 1287, 1292, 1293, 1295, 1297, 1301, 1319, 1323, 1337, 1349, 1356, 1375, 1376, 1379, 1387, 1394, 1400, 1406, 1409, 1412, 1426, 1472, 1479, 1488, 1492, 1494, 1494, 1497, 1498, 1499, 1500, 1506, 1512, 1516, 1531, 1543, 1574, 1704, 1729, 2962, 2981, 3013, 3013, 3018, 3023, 3030, 3035, 3036, 3041, 3041, 3067, 3067, 3070, 3076, 3076, 3080, 3083, 3083, 3091, 3106, 3108, 3111, 3113, 3115, 3124, 3131, 3136, 3147, 3156, 3569, 3650
Zero-point energy: 1298.0 kJ/mol
Entropy at 298.15 K (vibrations below 60 cm^-1 counted as 60): 661.5 J/(mol K)
Rotational constants (GHz): 0.423, 0.144, 0.130

## CC(C)(C)NC(=O)C[C@H](Sc1ncns1)[C@](O)(Cl)Cc1nnn[nH]1, C12H18ClN7O2S2

Vibrational wavenumbers, cm⁻¹: 16, 20, 30, 31, 43, 48, 61, 69, 92, 116, 119, 132, 157, 187, 213, 217, 224, 245, 256, 268, 276, 286, 311, 321, 341, 349, 369, 386, 394, 407, 435, 459, 474, 482, 526, 537, 611, 615, 631, 648, 662, 685, 711, 726, 748, 765, 770, 790, 820, 845, 876, 884, 925, 939, 945, 949, 955, 971, 984, 1004, 1007, 1041, 1062, 1062, 1074, 1077, 1085, 1110, 1124, 1181, 1195, 1215, 1242, 1257, 1270, 1271, 1274, 1285, 1303, 1310, 1332, 1351, 1378, 1381, 1404, 1404, 1414, 1432, 1460, 1464, 1476, 1481, 1496, 1499, 1503, 1504, 1514, 1531, 1541, 1579, 1597, 1698, 3032, 3042, 3046, 3056, 3058, 3103, 3107, 3110, 3118, 3120, 3133, 3140, 3147, 3151, 3232, 3275, 3635, 3647
Zero-point energy: 845.7 kJ/mol
Entropy at 298.15 K (vibrations below 60 cm^-1 counted as 60): 698.2 J/(mol K)
Rotational constants (GHz): 0.211, 0.135, 0.093